Conformers (computed, gas phase, atoms numbered as in the SMILES, hydrogens last, machine-learned potential, ±0.1 kcal/mol)

N[C@H]1CC[C@H](Cl)[C@H](F)C1:

conformer: shape | ΔE (kcal/mol)
1: H10-N1-C2-C3 178°; N1 on C2 axial; Cl6 on C5 axial; F8 on C7 equatorial | 0.00
2: H10-N1-C2-C3 60°; N1 on C2 equatorial; Cl6 on C5 equatorial; F8 on C7 axial | 0.19
3: H10-N1-C2-C3 176°; N1 on C2 axial; Cl6 on C5 axial; F8 on C7 equatorial | 2.29
4: H10-N1-C2-C3 68° | 6.68

N[C@H]1CC[C@@H](Cl)[C@H](F)C1:

1: H10-N1-C2-C3 178°; N1 on C2 equatorial; Cl6 on C5 axial; F8 on C7 axial | 0.00
2: H10-N1-C2-C3 -63°; N1 on C2 equatorial; Cl6 on C5 axial; F8 on C7 axial | 0.07
3: H10-N1-C2-C3 62°; N1 on C2 axial; Cl6 on C5 equatorial; F8 on C7 equatorial | 2.13
4: H10-N1-C2-C3 170° | 5.92
5: H10-N1-C2-C3 -62° | 6.82